# Isomers (computed, isolated molecules, 298.15 K)

## C10H8N2O2 (±3 kJ/mol)

| isomer | relative enthalpy (kJ/mol) |
| --- | --- |
| N#C/C=N/C(=O)COc1ccccc1 | 143.4 |
| N#Cc1ccc(/C=N/C(=O)CO)cc1 | 58.0 |
| N#Cc1ccc(CC(=O)/N=C\O)cc1 | 0.0 |

## C6H10N4O5S2 (±1.1 kJ/mol)

| isomer | relative enthalpy (kJ/mol) |
| --- | --- |
| CS(=O)(=O)[C@H](C/C=N\O)Oc1nnsc1NO | 1.7 |
| CS(=O)(=O)[C@H](C/C=N/O)Oc1nnsc1NO | 0.0 |

## C17H17NO2S2 (±4 kJ/mol)

| isomer | relative enthalpy (kJ/mol) |
| --- | --- |
| O=C(Nc1ccc(Sc2ccccc2)cc1)[C@H]1CCSCO1 | 49.8 |
| O=C(Oc1cccc2ncccc12)[C@H]1CSC[C@@H]2SCC[C@@H]21 | 0.0 |